Computed acidities of CS(=O)(=O)c1cnns1 (gas phase, 298.15 K, from a machine-learned potential, ±0.02 eV)

ion formed: atom; deprotonation enthalpy (eV)
[CH2-]S(=O)(=O)c1cnns1: C; 15.088